**Geometry and vibrations, computed (isolated molecules, Å, at the energy minimum)**

**NC(=O)n1nc(S)nc1CS[C@H]1NCO[C@@H]2CN[C@@H]21, C9H14N6O2S2**

Harmonic vibrations (cm^-1): 23, 31, 41, 64, 90, 99, 127, 141, 166, 178, 205, 236, 247, 271, 280, 306, 330, 372, 384, 387, 396, 448, 490, 508, 538, 553, 592, 667, 680, 696, 718, 754, 758, 775, 782, 787, 811, 822, 870, 902, 914, 941, 954, 977, 1000, 1013, 1015, 1050, 1085, 1104, 1132, 1139, 1149, 1176, 1192, 1205, 1242, 1245, 1269, 1274, 1283, 1313, 1316, 1318, 1342, 1356, 1381, 1401, 1405, 1414, 1423, 1449, 1482, 1494, 1507, 1514, 1555, 1606, 1820, 2719, 3029, 3037, 3065, 3070, 3076, 3090, 3138, 3140, 3161, 3483, 3526, 3600, 3747
Zero-point energy: 159.9 kcal/mol
Entropy at 298.15 K (vibrations below 60 cm^-1 counted as 60): 571.1 J/(mol K)
Rotational constants (GHz): 0.457, 0.232, 0.196

33
C9H14N6O2S2
N -1.5466 2.7477 -2.6067
C -1.7091 2.5597 -1.2839
O -1.5060 3.3674 -0.4105
N -2.1536 1.2454 -0.9774
N -2.5382 0.3752 -1.9628
C -2.8670 -0.6917 -1.2678
S -3.4426 -2.1832 -1.9631
N -2.7194 -0.5812 0.0822
C -2.2516 0.6409 0.2321
C -1.8106 1.2003 1.5323
S -0.0020 1.2409 1.7065
C 0.4041 -0.4732 1.2343
N 0.3249 -0.6294 -0.2144
C 1.4987 -0.1495 -0.8829
O 2.6877 -0.8229 -0.4921
C 3.0028 -0.5812 0.8669
C 3.5172 -1.8879 1.4676
N 2.1411 -2.2329 1.9535
C 1.7822 -0.7900 1.7924
H -1.3532 3.6806 -2.9162
H -1.8528 2.0375 -3.2471
H -3.3673 -1.7409 -3.2226
H -2.2389 0.5817 2.3167
H -2.1254 2.2335 1.6465
H -0.3343 -1.1314 1.6955
H 0.1307 -1.5912 -0.4632
H 1.3997 -0.3124 -1.9520
H 1.5917 0.9213 -0.6785
H 3.5864 0.3369 0.9725
H 3.9583 -2.5856 0.7604
H 4.1798 -1.7364 2.3179
H 1.6823 -2.7539 1.2120
H 1.9311 -0.2943 2.7518

**CC(=O)CSCc1ccc(C(F)(F)F)cc1, C11H11F3OS**

Harmonic vibrations (cm^-1): 10, 30, 44, 54, 69, 106, 118, 130, 184, 190, 230, 271, 336, 343, 386, 408, 417, 422, 511, 514, 566, 584, 599, 627, 644, 701, 736, 766, 770, 808, 838, 854, 856, 869, 920, 979, 996, 1010, 1039, 1041, 1090, 1126, 1149, 1175, 1183, 1207, 1208, 1230, 1235, 1280, 1283, 1339, 1353, 1358, 1396, 1448, 1457, 1470, 1474, 1488, 1559, 1630, 1668, 1760, 3044, 3065, 3068, 3118, 3124, 3137, 3167, 3181, 3193, 3210, 3211
Zero-point energy: 125.9 kcal/mol
Entropy at 298.15 K (vibrations below 60 cm^-1 counted as 60): 535.5 J/(mol K)
Rotational constants (GHz): 1.097, 0.202, 0.188

27
C11H11F3OS
C -0.8389 -1.3035 4.2684
C -0.8894 -0.9803 2.8010
O -1.8768 -0.5183 2.2670
C 0.3731 -1.2152 2.0048
S 1.4289 0.2489 2.1579
C 0.4483 1.4354 1.1929
C 0.3323 1.0581 -0.2543
C 1.4372 1.1539 -1.1019
C 1.3365 0.7976 -2.4377
C 0.1211 0.3355 -2.9361
C 0.0187 -0.1029 -4.3656
F 0.8833 0.5460 -5.1535
F 0.2807 -1.4127 -4.5010
F -1.2054 0.0978 -4.8656
C -0.9841 0.2275 -2.1027
C -0.8765 0.5887 -0.7636
H 0.0631 -0.8866 4.7142
H -1.7219 -0.9168 4.7665
H -0.7967 -2.3871 4.3900
H 0.9580 -2.0413 2.4060
H 0.1382 -1.3950 0.9574
H -0.5348 1.5412 1.6473
H 0.9851 2.3765 1.3110
H 2.3821 1.5069 -0.7098
H 2.1910 0.8831 -3.0929
H -1.9241 -0.1320 -2.4951
H -1.7289 0.4948 -0.1047

**C[C@H](c1cccnc1)[C@H]1CCC[C@](Cl)(C=O)C1, C14H18ClNO**

Harmonic vibrations (cm^-1): 29, 39, 55, 82, 106, 136, 152, 194, 208, 234, 242, 264, 299, 314, 321, 372, 395, 396, 411, 428, 477, 523, 558, 580, 612, 644, 730, 778, 796, 812, 827, 852, 868, 900, 925, 945, 946, 969, 976, 995, 1005, 1034, 1042, 1043, 1068, 1075, 1088, 1124, 1134, 1136, 1143, 1183, 1210, 1228, 1243, 1259, 1265, 1276, 1312, 1324, 1338, 1348, 1360, 1370, 1376, 1386, 1387, 1408, 1412, 1415, 1460, 1479, 1489, 1496, 1502, 1506, 1512, 1516, 1619, 1638, 1782, 2943, 3005, 3009, 3024, 3030, 3038, 3041, 3044, 3086, 3088, 3093, 3113, 3116, 3129, 3151, 3173, 3178, 3206
Zero-point energy: 185.6 kcal/mol
Entropy at 298.15 K (vibrations below 60 cm^-1 counted as 60): 531.4 J/(mol K)
Rotational constants (GHz): 0.965, 0.210, 0.206

35
C14H18ClNO
C 2.2094 0.9072 -1.0107
C 0.8922 1.0726 -0.2490
C 1.1678 1.2701 1.2217
C 1.8031 0.2952 1.9893
C 2.0363 0.5379 3.3345
C 1.6279 1.7524 3.8753
N 1.0197 2.7025 3.1642
C 0.8040 2.4479 1.8708
C -0.0754 -0.1031 -0.4723
C -1.4009 0.1221 0.2534
C -2.3713 -1.0286 0.0196
C -2.6454 -1.2158 -1.4695
C -1.3400 -1.4345 -2.2179
Cl -1.7002 -1.5247 -3.9884
C -0.7955 -2.8256 -1.9275
O 0.3223 -3.0518 -1.5426
C -0.3235 -0.3357 -1.9667
H 2.6789 -0.0472 -0.7678
H 2.9028 1.7024 -0.7413
H 2.0593 0.9435 -2.0877
H 0.3963 1.9795 -0.6127
H 2.1119 -0.6413 1.5426
H 2.5259 -0.1968 3.9571
H 1.7964 1.9728 4.9212
H 0.3068 3.2329 1.3114
H 0.3930 -1.0048 -0.0654
H -1.2235 0.2495 1.3215
H -1.8503 1.0544 -0.1074
H -1.9501 -1.9478 0.4384
H -3.3117 -0.8494 0.5405
H -3.3167 -2.0571 -1.6516
H -3.1248 -0.3242 -1.8779
H -1.5215 -3.6374 -2.1109
H 0.6004 -0.6024 -2.4761
H -0.7033 0.5855 -2.4183